Reaction enthalpies from bond strengths (calculated, isolated molecules, 298.15 K, bond dissociation enthalpies in kcal/mol, from a machine-learned potential, ±0.7 kcal/mol):

CC(C)(C)c1c[nH]c(OC2CCC(Br)CN2CN)n1 + ammonia, N -> CC(C)(C)c1c[nH]c(OC2CCC(N)CN2CN)n1 + hydrogen bromide, Br
Broken: C-Br in CC(C)(C)c1c[nH]c(OC2CCC(Br)CN2CN)n1 71.9, N-H in ammonia, N 107.2
Formed: C-N in CC(C)(C)c1c[nH]c(OC2CCC(N)CN2CN)n1 80.7, Br-H in hydrogen bromide, Br 87.2
ΔH = 179.1 - 167.9 = 11.2 kcal/mol

CC(C)(C)c1cc(CCc2ccc(NN)cc2)ncc1C=O + hydrogen peroxide, OO -> CC(C)(C)c1cc(CCc2ccc(NN)cc2)ncc1C(=O)O + water, O
Broken: C-H in CC(C)(C)c1cc(CCc2ccc(NN)cc2)ncc1C=O 87.2, O-O in hydrogen peroxide, OO 50.1
Formed: C-O in CC(C)(C)c1cc(CCc2ccc(NN)cc2)ncc1C(=O)O 101.5, H-O in water, O 118.6
ΔH = 137.3 - 220.1 = -82.8 kcal/mol